**Enthalpies of isomers, calculated (gas phase, 298.15 K)**

C11H13NO (±0.2 kcal/mol):

| isomer | ΔH relative to the lowest isomer listed (kcal/mol) |
| --- | --- |
| C=C/C=C(\O)Cc1ccc(N)cc1 | 0.0 |
| C=C/C=C(/O)Cc1ccc(N)cc1 | 1.2 |

C7H14BNO3 (±0.5 kcal/mol):

| isomer | ΔH relative to the lowest isomer listed (kcal/mol) |
| --- | --- |
| C=C[C@H](N/C=C\COC)B(O)O | 51.5 |
| C=C[C@H](N/C=C/CCO)B(O)O | 41.2 |
| O/N=C/[C@@H]1CC[C@@H](B(O)O)CC1 | 38.1 |
| CC(=O)N1CCCC[C@H]1B(O)O | 0.0 |
| CC(C)(C)[C@H]1NC(=O)[C@@H]1B(O)O | 0.7 |